## Heats of reaction (computed, gas phase, 298.15 K, machine-learned potential, ±0.03 eV)

reaction: type; ΔH (eV); Gibbs energy of reaction (eV)
- CC(=O)C1CCCCC1N + hydrogen, [H][H] ⇌ CC(O)C1CCCCC1N: hydrogenation of the C=O bond; -0.486; -0.083
- CC(=O)C1CCCCC1N + chlorine, ClCl ⇌ CC(=O)C1CCCCC1(N)Cl + hydrogen chloride, Cl: chlorination of a saturated carbon; -1.543; -1.472
- CC(=O)C1CCCCC1N + water, O ⇌ CC(O)(O)C1CCCCC1N: hydration of the carbonyl group; -0.204; 0.327
- CC(=O)C1CCCCC1N + methylamine, CN ⇌ CN=C(C)C1CCCCC1N + water, O: imine formation with methylamine; -0.015; 0.049